Computed geometry (gas phase, Å, at the energy minimum):

32
C11H18O2S
C -1.77 0.83 -0.44
H 1.12 -0.42 -1.91
H 2.25 -0.40 -0.02
C -0.10 -0.51 1.43
C 0.46 0.63 0.59
C -1.60 -0.39 1.56
C 2.54 0.44 1.94
H 0.23 1.55 1.15
H 3.62 0.25 1.92
H 0.14 -1.47 0.95
H -0.21 -1.36 -1.26
H -0.42 0.64 -3.55
H 2.17 -0.69 3.75
C -0.27 0.74 -0.75
H 0.01 1.68 -1.23
H -2.03 -1.25 2.06
H -1.84 0.51 2.14
H -0.39 -1.11 -3.70
O 0.44 -0.50 2.74
C -2.20 -0.34 -2.87
O -2.21 -0.31 0.28
H 2.37 1.38 2.45
H -2.72 -0.27 -3.82
H 2.40 1.36 -0.03
C 1.85 -0.67 2.71
C 0.04 -0.40 -1.72
C -0.69 -0.29 -3.05
H -1.95 1.73 0.17
S -2.81 1.05 -1.89
H -2.51 -1.27 -2.38
C 1.98 0.51 0.52
H 2.09 -1.65 2.26
SMILES: C1CO[C@H]2CO[C@@H]3SCCC[C@@H]3[C@@H]2C1

19
C7H10F2
C -0.31 0.57 1.25
C 0.04 0.84 -0.80
H 2.70 -0.23 0.27
F -2.92 1.54 -1.21
H 0.79 -2.58 -0.19
F -3.27 1.16 0.91
C -2.43 0.89 -0.12
C 0.62 0.11 0.40
H -1.07 2.45 0.32
H -0.49 0.44 2.30
H 1.89 -1.12 1.55
H 0.68 1.62 -1.22
C 1.79 -0.79 0.51
H 2.55 -2.64 -0.33
C 1.68 -2.00 -0.42
C -1.04 1.37 0.19
H 1.61 -1.67 -1.46
H -0.34 0.22 -1.61
H -2.47 -0.18 -0.32
SMILES: CCC1=C[C@H](C(F)F)C1